Calculated proton affinities (gas phase, 298.15 K, from a machine-learned potential, ±2 kJ/mol)

**CC(=O)NC(=O)C(=O)c1ccc(N)cc1**

ion formed,atom,proton affinity (kJ/mol)
CC(=O)NC(=O)C(=[OH+])c1ccc(N)cc1,O,913.7
CC(=[OH+])NC(=O)C(=O)c1ccc(N)cc1,O,902.8
CC(=O)NC(=[OH+])C(=O)c1ccc(N)cc1,O,894.0
CC(=O)NC(=O)C(=O)c1ccc([NH3+])cc1,N,845.6

**CC(=O)OC(=O)C(=O)C(=O)O**

ion formed,atom,proton affinity (kJ/mol)
CC(=O)OC(=O)C(=O)C(O)=[OH+],O,776.5
CC(=[OH+])OC(=O)C(=O)C(=O)O,O,773.7
CC(=O)OC(=O)C(=O)C(=O)[OH2+],O,686.3

**CC(=O)OC(=O)C(=O)C1CCC1**

ion formed,atom,proton affinity (kJ/mol)
CC(=[OH+])OC(=O)C(=O)C1CCC1,O,818.4
CC(=O)OC(=[OH+])C(=O)C1CCC1,O,814.7

**CC(=O)OC(=O)C(=O)c1ccc(C#N)cc1**

ion formed,atom,proton affinity (kJ/mol)
CC(=O)OC(=O)C(=[OH+])c1ccc(C#N)cc1,O,805.4
CC(=O)OC(=O)C(=O)c1ccc(C#[NH+])cc1,N,799.0

**CC(C)(C)C(=O)C(=O)C1CC1**

ion formed,atom,proton affinity (kJ/mol)
CC(C)(C)C(=O)C(=[OH+])C1CC1,O,847.5
CC(C)(C)C(=[OH+])C(=O)C1CC1,O,832.3

**CC(C)(C)C(=O)C=O**

ion formed,atom,proton affinity (kJ/mol)
CC(C)(C)C(=[OH+])C=O,O,795.6
CC(C)(C)C(=O)C=[OH+],O,769.0

**CC(C)C(=O)C(=O)Br**

ion formed,atom,proton affinity (kJ/mol)
CC(C)C(=[OH+])C(=O)Br,O,765.9
CC(C)C(=O)C(=[OH+])Br,O,743.7

**CC(C)C(=O)C(=O)C(F)(F)F**

ion formed,atom,proton affinity (kJ/mol)
CC(C)C(=[OH+])C(=O)C(F)(F)F,O,757.2
CC(C)C(=O)C(=[OH+])C(F)(F)F,O,717.2

**CC(C)C(=O)C(=O)Cc1ccccc1**

ion formed,atom,proton affinity (kJ/mol)
CC(C)C(=[OH+])C(=O)Cc1ccccc1,O,826.3
CC(C)C(=O)C(=[OH+])Cc1ccccc1,O,825.0

**CC(C)C(=O)C=O**

ion formed,atom,proton affinity (kJ/mol)
CC(C)C(=[OH+])C=O,O,784.9
CC(C)C(=O)C=[OH+],O,757.6

**CCC(=O)C(=O)N(C)C**

ion formed,atom,proton affinity (kJ/mol)
CCC(=O)C(=[OH+])N(C)C,O,888.8

**CCC(=O)C(=O)[Si](C)(C)C**

ion formed,atom,proton affinity (kJ/mol)
CCC(=O)C(=[OH+])[Si](C)(C)C,O,830.7
CCC(=[OH+])C(=O)[Si](C)(C)C,O,829.6